**Geometry and vibrations, calculated (isolated molecules, Å, at the energy minimum)**

O=[N+]([O-])[C@@H]1CCCCCC[C@@H]1/N=N/[C@@H]1CSC[C@@H]1Br, C12H20BrN3O2S:

Harmonic vibrations (cm^-1): 17, 29, 39, 51, 62, 75, 89, 132, 149, 158, 181, 199, 215, 224, 255, 266, 299, 304, 330, 370, 389, 410, 443, 466, 498, 554, 587, 614, 650, 682, 697, 734, 735, 757, 766, 804, 838, 862, 888, 898, 923, 933, 941, 952, 987, 1001, 1020, 1031, 1040, 1055, 1086, 1099, 1110, 1133, 1141, 1148, 1156, 1187, 1190, 1219, 1229, 1246, 1256, 1264, 1266, 1292, 1313, 1317, 1318, 1331, 1340, 1358, 1363, 1367, 1370, 1383, 1396, 1403, 1406, 1410, 1413, 1488, 1490, 1493, 1494, 1496, 1500, 1516, 1525, 1608, 1615, 3020, 3027, 3036, 3044, 3047, 3058, 3063, 3067, 3074, 3076, 3080, 3083, 3088, 3095, 3098, 3104, 3120, 3127, 3136, 3153
Zero-point energy: 854.9 kJ/mol
Entropy at 298.15 K (vibrations below 60 cm^-1 counted as 60): 602.5 J/(mol K)
Rotational constants (GHz): 0.392, 0.157, 0.129

39
C12H20BrN3O2S
C -0.3516 0.2616 -0.1001
H -2.0104 3.3821 0.6193
S 2.5063 -4.2557 -0.0443
H -1.5708 4.5342 -0.6031
H 1.3090 2.2107 0.3133
H 0.7343 4.4821 -0.0979
H 0.2981 1.7408 2.9980
O -0.6322 -1.4943 2.6680
H -2.3403 1.0985 0.0483
C -0.0364 1.7904 1.9617
H -1.8693 0.5046 -1.5224
N 0.3834 -1.7966 -0.6609
C 0.8466 2.7447 1.1439
H -1.0656 2.1422 1.9840
Br 0.3881 -2.7653 -3.6569
H 1.6742 3.1006 1.7566
C 2.3523 -3.6167 -1.7408
N -1.0338 -0.4461 2.1835
C -1.2347 3.6196 -0.1122
H -1.9252 2.7293 -1.9211
C 0.8738 -3.7376 -2.0428
H 0.5995 -4.7713 -2.2345
H -0.2189 2.4948 -1.6661
C 0.7453 -3.9618 0.3649
H 0.9070 -0.1276 1.5808
O -2.1738 -0.0216 2.2805
H -0.1330 4.6404 1.4125
C 0.1195 -3.2312 -0.8235
H 0.6608 -3.3679 1.2725
H 2.9561 -4.2203 -2.4125
H 0.5715 0.5105 -0.6280
H 2.6681 -2.5778 -1.7862
N -0.6342 -1.1695 -0.3431
C -1.5138 1.0762 -0.6632
H -0.9547 -3.4068 -0.8868
C 0.0813 3.9475 0.5955
H 0.2488 -4.9171 0.5167
C -0.0390 0.3795 1.4008
C -1.1864 2.4950 -1.1541

O=[N+]([O-])[C@@H]1CCCCCC[C@@H]1/N=N/[C@H]1CSC[C@@H]1Br, C12H20BrN3O2S:

Harmonic vibrations (cm^-1): 12, 27, 41, 57, 63, 74, 93, 101, 160, 167, 186, 214, 226, 238, 248, 287, 292, 317, 331, 377, 420, 445, 465, 467, 503, 543, 567, 621, 663, 686, 709, 733, 737, 767, 795, 804, 825, 859, 892, 893, 904, 923, 928, 937, 991, 1003, 1013, 1022, 1050, 1056, 1078, 1094, 1115, 1132, 1144, 1156, 1162, 1172, 1189, 1220, 1234, 1250, 1259, 1261, 1267, 1294, 1308, 1313, 1316, 1327, 1334, 1352, 1368, 1372, 1378, 1389, 1395, 1396, 1402, 1410, 1428, 1476, 1483, 1490, 1492, 1499, 1504, 1510, 1529, 1602, 1607, 3016, 3024, 3029, 3042, 3050, 3052, 3056, 3069, 3069, 3074, 3074, 3080, 3083, 3092, 3110, 3122, 3133, 3133, 3136, 3142
Zero-point energy: 855.5 kJ/mol
Entropy at 298.15 K (vibrations below 60 cm^-1 counted as 60): 599.5 J/(mol K)
Rotational constants (GHz): 0.523, 0.132, 0.127

39
C12H20BrN3O2S
H -2.8729 -2.3591 3.1178
C 3.2273 0.9559 -2.9880
H -0.3740 0.5476 3.2686
H 4.0228 0.5879 -3.6293
H -1.0845 2.1722 1.1814
H -1.1552 -2.1001 3.1322
C -0.6882 -2.0215 0.5192
H 0.7646 2.7874 -4.2350
N 0.8954 1.1681 -1.2983
H -0.1859 0.8993 -3.0904
S 2.9795 2.7354 -3.2741
H -2.0643 0.7925 0.7719
C -2.0872 -1.7348 2.6907
H -0.7779 -1.9465 -0.5619
C 1.1605 2.6209 -3.2361
C -2.0735 -1.9443 1.1685
H 3.4867 0.7830 -1.9442
H -2.5723 -2.8844 0.9331
C 0.3023 -0.9889 1.0218
H -1.6753 1.6963 3.3202
H 0.7599 3.3701 -2.5567
H 0.4319 -1.0564 2.0982
O 1.7807 -1.8504 -0.5956
N -0.0754 0.5930 -0.7851
C 1.9003 0.2829 -3.2779
H 0.9500 1.0335 0.9934
C 0.0609 0.4830 0.6740
H -0.2566 -3.0010 0.7342
C -1.1768 1.0951 1.3259
H -2.4899 -0.3196 4.2384
Br 1.6438 0.0268 -5.1927
C -2.3644 -0.3031 3.1538
C 0.8054 1.2169 -2.7658
O 2.6282 -0.9463 1.1813
H 1.8320 -0.7077 -2.8368
H -3.3302 0.0036 2.7408
C -1.3429 0.7859 2.8208
H -2.6699 -1.1690 0.6885
N 1.6851 -1.3043 0.4934

O=[N+]([O-])[C@@H]1CCCCCC[C@@H]1/N=N/[C@H]1CSC[C@H]1Br, C12H20BrN3O2S:

Harmonic vibrations (cm^-1): 17, 29, 38, 56, 65, 77, 103, 138, 150, 179, 198, 202, 229, 250, 258, 263, 280, 312, 328, 376, 405, 416, 440, 469, 495, 548, 582, 642, 668, 685, 709, 731, 737, 754, 802, 806, 834, 854, 890, 896, 900, 930, 941, 955, 983, 1004, 1017, 1023, 1041, 1064, 1073, 1089, 1111, 1132, 1140, 1153, 1166, 1182, 1190, 1221, 1231, 1246, 1253, 1262, 1270, 1290, 1303, 1310, 1319, 1328, 1338, 1360, 1366, 1368, 1374, 1388, 1394, 1395, 1404, 1406, 1424, 1487, 1490, 1490, 1495, 1500, 1503, 1509, 1532, 1604, 1624, 3017, 3022, 3030, 3042, 3050, 3056, 3067, 3069, 3070, 3073, 3079, 3081, 3086, 3090, 3105, 3112, 3118, 3135, 3137, 3151
Zero-point energy: 855.8 kJ/mol
Entropy at 298.15 K (vibrations below 60 cm^-1 counted as 60): 596.1 J/(mol K)
Rotational constants (GHz): 0.403, 0.170, 0.135

39
C12H20BrN3O2S
O 0.0171 1.3106 2.7055
H 0.0860 1.3842 -0.8642
H 3.0657 0.7335 0.5784
C -4.2021 -0.1168 -0.1570
N -1.8226 0.0934 0.2896
C 3.2593 -1.4207 0.4135
C -3.4314 1.1494 1.7562
N -0.9818 -0.7143 0.6998
C -3.1297 -0.0964 0.9225
C 1.2435 -0.1197 1.3227
H 1.7095 -1.7385 -2.0319
S -4.1782 2.3894 0.6340
H -3.1276 -1.0042 1.5275
H -5.1475 1.4269 -1.3516
C 2.7526 -0.1545 1.1206
H -2.5223 1.5466 2.2024
Br -3.8868 -1.5111 -1.4787
C -4.2339 1.2579 -0.7886
H 2.5572 -2.2470 0.5549
C 1.7556 0.4246 -1.8385
H 4.3332 -0.4506 -1.1559
O 1.2820 2.2212 1.2000
H 1.5603 0.8720 -2.8136
H -5.1609 -0.3600 0.2934
H 3.2000 -0.0848 2.1128
H -4.1418 0.9057 2.5427
H -0.3432 -0.0289 -1.7907
H 2.4319 1.1136 -1.3326
H -3.3678 1.4061 -1.4284
H 0.6905 -1.5166 -0.1338
N 0.8243 1.2538 1.7879
H 4.0781 -2.1604 -1.4106
C 0.3686 -0.5062 0.1246
H 4.1790 -1.7348 0.9076
C 3.5868 -1.2462 -1.0703
C 2.4487 -0.9319 -2.0429
H 0.9540 -0.7690 2.1465
C 0.4107 0.3748 -1.1108
H 2.8833 -0.9512 -3.0433

O=[N+]([O-])[C@@H]1CCCCS[C@@H]1Cl, C6H10ClNO2S:

Harmonic vibrations (cm^-1): 64, 85, 113, 156, 218, 228, 235, 255, 290, 346, 378, 470, 497, 544, 665, 680, 701, 724, 768, 820, 852, 905, 927, 950, 994, 1016, 1075, 1121, 1156, 1180, 1217, 1238, 1248, 1289, 1297, 1318, 1333, 1358, 1388, 1394, 1399, 1406, 1472, 1491, 1502, 1505, 1614, 3032, 3045, 3066, 3069, 3080, 3086, 3094, 3119, 3122, 3124
Zero-point energy: 435.0 kJ/mol
Entropy at 298.15 K (vibrations below 60 cm^-1 counted as 60): 429.3 J/(mol K)
Rotational constants (GHz): 1.228, 0.694, 0.564

21
C6H10ClNO2S
Cl 1.9260 1.3083 -1.3712
H 0.8882 2.5461 0.3120
H -1.4791 -1.8807 -1.5197
O 2.4468 1.6943 2.0371
H 0.9430 -1.1990 -0.3345
H -2.7654 -0.8975 -0.8515
N 2.1620 0.6175 1.5335
C 0.7601 0.5138 0.9569
C -1.0957 -1.1347 0.4647
H 0.8177 -1.5522 1.3662
H -0.1629 -0.0097 -2.1604
C -1.1441 0.2023 -1.7371
S -0.9817 1.7587 -0.8320
O 2.9023 -0.3446 1.4595
H -1.8044 0.4299 -2.5726
H 0.1247 0.8485 1.7773
C 0.6607 1.5802 -0.1311
H -1.6044 -0.4478 1.1434
C -1.6813 -0.9787 -0.9366
C 0.4192 -0.9160 0.5791
H -1.3318 -2.1387 0.8170

O=[N+]([O-])[C@@H]1CCCCSO1, C5H9NO3S:

Harmonic vibrations (cm^-1): 52, 97, 149, 205, 246, 279, 322, 331, 359, 438, 474, 608, 671, 680, 717, 756, 802, 823, 881, 926, 939, 1000, 1024, 1089, 1114, 1150, 1201, 1224, 1273, 1286, 1318, 1335, 1369, 1384, 1391, 1398, 1414, 1446, 1483, 1494, 1495, 1624, 3028, 3032, 3041, 3066, 3074, 3088, 3099, 3110, 3125
Zero-point energy: 394.3 kJ/mol
Entropy at 298.15 K (vibrations below 60 cm^-1 counted as 60): 399.4 J/(mol K)
Rotational constants (GHz): 2.067, 0.925, 0.708

19
C5H9NO3S
O -1.6805 3.0793 -0.6375
C -0.8315 -1.1239 0.2294
O 0.8354 0.7863 -1.2762
S 1.9642 0.5517 -0.0637
H -0.8908 -1.4579 -0.8102
H -1.6610 -1.5990 0.7534
H 0.4370 -2.7101 0.9184
O 0.4715 3.2275 -0.3728
H -1.0722 0.9798 -1.7843
C -1.0316 0.3934 0.3031
H 2.6220 -1.5435 0.6879
N -0.5493 2.6178 -0.6191
C -0.4546 1.1201 -0.8996
H -2.0914 0.6399 0.3287
H 1.7913 -1.6633 -0.8610
H -0.5822 0.7901 1.2138
C 0.4672 -1.6191 0.8647
H 0.5175 -1.2511 1.8917
C 1.7389 -1.2177 0.1333